Heats of reaction (computed, gas phase, 298.15 K, ±2 kJ/mol)

| reaction | reaction enthalpy (kJ/mol) | ΔG (kJ/mol) |
| --- | --- | --- |
| ONC1(F)CNCO1 + chlorine (ClCl) ⇌ ONC1(F)OCNC1Cl + hydrogen chloride (Cl) | -121.4 | -117.1 |
| N#CC1CC(=O)N1 + chlorine (ClCl) ⇌ N#CC1(Cl)CC(=O)N1 + hydrogen chloride (Cl) | -110.8 | -107.9 |
| C#CN(F)C(=O)O + water (O) ⇌ C#CNF + O=C(O)O | -21.5 | -24.4 |